Calculated heats of reaction (isolated molecules, 298.15 K, from a machine-learned potential, ±0.7 kcal/mol)

reaction: type, reaction enthalpy (kcal/mol)
O=CC1CC1C1CCC1 + ClCl → O=CC1CC1C1CCC1Cl + Cl: chlorination of a saturated carbon, -33.0
O=CC1CC1C1CCC1 + O → OC(O)C1CC1C1CCC1: hydration of the carbonyl group, -4.3
O=CC1CC1C1CCC1 + [H][H] → CC(CC=O)C1CCC1: opening of the three-membered ring with hydrogen, -33.8
O=CC1CC1C1CCC1 + [H][H] → OCC1CC1C1CCC1: hydrogenation of the C=O bond, -14.7
O=CC1CC1C1CCC1 + [H][H] → CCCCC1CC1C=O: opening of the four-membered ring with hydrogen, -33.6
O=CC1CC1C1CCC1 + [H][H] → CC(C=O)CC1CCC1: opening of the three-membered ring with hydrogen, -32.9
O=CC1CC1C1CCC1 + C#N → N#CC(O)C1CC1C1CCC1: addition of hydrogen cyanide to the carbonyl group, -11.2
O=CC1CC1C1CCC1 + OO → O=C(O)C1CC1C1CCC1 + O: oxidation of the C(=O)-H group with hydrogen peroxide, -88.6
CP(C)C1C=CC=CC=C1 + Cl → CP(C)C1C=CC=CC(Cl)C1: addition of hydrogen chloride to the C=C bond, -8.1
CP(C)C1C=CC=CC=C1 + ClCl → CP(C)C1(Cl)C=CC=CC=C1 + Cl: chlorination of a saturated carbon, -28.9
CP(C)C1C=CC=CC=C1 + BrBr → CP(C)C1C=CC(Br)C(Br)C=C1: addition of bromine to the C=C bond, -18.0
CP(C)C1C=CC=CC=C1 + BrBr → CP(C)C1C=CC=CC(Br)C1Br: addition of bromine to the C=C bond, -20.7
CP(C)C1C=CC=CC=C1 + Br → CP(C)C1C=CCC(Br)C=C1: addition of hydrogen bromide to the C=C bond, -7.6
CP(C)C1C=CC=CC=C1 + C=C → CP(C)C1C=CC2C=CC1CC2: Diels-Alder reaction with ethylene, -28.1
CP(C)C1C=CC=CC=C1 + Br → CP(C)C1C=CC=CCC1Br: addition of hydrogen bromide to the C=C bond, -10.9
CP(C)C1C=CC=CC=C1 + O → CP(C)C1C=CCC(O)C=C1: addition of water to the C=C bond, 0.2
ONCc1nnns1 + C → CNO + Cc1nnns1: exchange of groups with methane, 3.3
ONCc1nnns1 + ClCl → ONC(Cl)c1nnns1 + Cl: chlorination of a saturated carbon, -28.0
O=CCC(=O)[SiH3] + NO → O=CCC([SiH3])=NO + O: oxime formation, -18.3
O=CCC(=O)[SiH3] + C#N → N#CC(O)CC(=O)[SiH3]: addition of hydrogen cyanide to the carbonyl group, -14.5
O=CCC(=O)[SiH3] + OO → O=C(O)CC(=O)[SiH3] + O: oxidation of the C(=O)-H group with hydrogen peroxide, -88.8
O=CCC(=O)[SiH3] + O → O=C([SiH3])CC(O)O: hydration of the carbonyl group, -8.9
O=CCC(=O)[SiH3] + C → CC(=O)[SiH3] + CC=O: exchange of groups with methane, 1.0
O=CCC(=O)[SiH3] + CO → COC(O)CC(=O)[SiH3]: addition of methanol to the carbonyl group, -14.0
O=CCC(=O)[SiH3] + C#N → N#CC(O)([SiH3])CC=O: addition of hydrogen cyanide to the carbonyl group, -16.1
O=CCC(=O)[SiH3] + O → O=CCC(O)(O)[SiH3]: hydration of the carbonyl group, -7.4
COCNC(=O)c1cccc([N+](=O)[O-])c1 + O[N+](=O)[O-] → COCNC(=O)c1ccc([N+](=O)[O-])c([N+](=O)[O-])c1 + O: nitration of the aromatic ring with nitric acid, -16.2
COCNC(=O)c1cccc([N+](=O)[O-])c1 + ClCl → COCNC(=O)c1cccc([N+](=O)[O-])c1Cl + Cl: chlorination of the aromatic ring, -19.5
COCNC(=O)c1cccc([N+](=O)[O-])c1 + ClCl → COCNC(=O)c1cc(Cl)cc([N+](=O)[O-])c1 + Cl: chlorination of the aromatic ring, -27.4
COCNC(=O)c1cccc([N+](=O)[O-])c1 + O → COCN + O=C(O)c1cccc([N+](=O)[O-])c1: hydrolysis of the C(=O)-N bond, 3.9
COCNC(=O)c1cccc([N+](=O)[O-])c1 + C → COCNC=O + Cc1cccc([N+](=O)[O-])c1: exchange of groups with methane, 8.9
COCNC(=O)c1cccc([N+](=O)[O-])c1 + ClCl → O=C(NCOCCl)c1cccc([N+](=O)[O-])c1 + Cl: chlorination of a saturated carbon, -31.0
COCNC(=O)c1cccc([N+](=O)[O-])c1 + O[N+](=O)[O-] → COCNC(=O)c1cc([N+](=O)[O-])cc([N+](=O)[O-])c1 + O: nitration of the aromatic ring with nitric acid, -26.2
COCNC(=O)c1cccc([N+](=O)[O-])c1 + 3 [H][H] → COCNC(=O)c1cccc(N)c1 + 2 O: reduction of the nitro group with hydrogen, -110.8
NC(=O)C1CC([N+](=O)[O-])OC1=O + 3 [H][H] → NC(=O)C1CC(N)OC1=O + 2 O: reduction of the nitro group with hydrogen, -112.9
NC(=O)C1CC([N+](=O)[O-])OC1=O + C → CC1CC([N+](=O)[O-])OC1=O + NC=O: exchange of groups with methane, 8.8
NC(=O)C1CC([N+](=O)[O-])OC1=O + ClCl → NC(=O)C1C(=O)OC([N+](=O)[O-])C1Cl + Cl: chlorination of a saturated carbon, -24.9
NC(=O)C1CC([N+](=O)[O-])OC1=O + ClCl → NC(=O)C1CC(Cl)([N+](=O)[O-])OC1=O + Cl: chlorination of a saturated carbon, -23.5
NC(=O)C1CC([N+](=O)[O-])OC1=O + O → N + O=C(O)C1CC([N+](=O)[O-])OC1=O: hydrolysis of the C(=O)-N bond, 5.6
COC(=O)c1ccc(N(C)C)s1 + ClCl → COC(=O)c1ccc(N(C)CCl)s1 + Cl: chlorination of a saturated carbon, -31.7
COC(=O)c1ccc(N(C)C)s1 + ClCl → COC(=O)c1sc(N(C)C)cc1Cl + Cl: chlorination of the aromatic ring, -26.1
COC(=O)c1ccc(N(C)C)s1 + ClCl → COC(=O)c1cc(Cl)c(N(C)C)s1 + Cl: chlorination of the aromatic ring, -26.0
COC(=O)c1ccc(N(C)C)s1 + ClCl → CN(C)c1ccc(C(=O)OCCl)s1 + Cl: chlorination of a saturated carbon, -28.7
COC(=O)c1ccc(N(C)C)s1 + O[N+](=O)[O-] → COC(=O)c1cc([N+](=O)[O-])c(N(C)C)s1 + O: nitration of the aromatic ring with nitric acid, -26.3
COC(=O)c1ccc(N(C)C)s1 + O → CN(C)c1ccc(C(=O)O)s1 + CO: hydrolysis of the C(=O)-O bond, 4.7
COC(=O)c1ccc(N(C)C)s1 + O[N+](=O)[O-] → COC(=O)c1sc(N(C)C)cc1[N+](=O)[O-] + O: nitration of the aromatic ring with nitric acid, -22.7
COC(=O)c1ccc(N(C)C)s1 + C → COC=O + Cc1ccc(N(C)C)s1: exchange of groups with methane, 11.8
CN1CC2CCCC2C1 + ClCl → CN1CC2CCCC2C1Cl + Cl: chlorination of a saturated carbon, -37.1
CN1CC2CCCC2C1 + ClCl → ClCN1CC2CCCC2C1 + Cl: chlorination of a saturated carbon, -34.3